# Conformers (calculated, isolated molecules, atoms numbered as in the SMILES, hydrogens last, ±0.1 kcal/mol)

## C[C@@H](N)C(=O)NCBr

conformer: shape, energy above the lowest (kcal/mol)
- 1: C1-C2-N3-H13 -160°; C1-C2-C4-O5 74°; C2-C4-N6-C7 168°; C4-N6-C7-Br8 -88°, 0.00
- 2: C1-C2-N3-H13 -39°; C1-C2-C4-O5 78°; C2-C4-N6-C7 -176°; C4-N6-C7-Br8 90°, 0.08
- 3: C1-C2-N3-H13 -75°; C1-C2-C4-O5 33°; C2-C4-N6-C7 175°; C4-N6-C7-Br8 -90°, 0.35
- 4: C1-C2-N3-H13 -79°; C1-C2-C4-O5 40°; C2-C4-N6-C7 -169°; C4-N6-C7-Br8 88°, 0.46

## C[C@@H](N)C(=O)NCC(=O)O

- 1: C1-C2-N3-H15 -34°; C1-C2-C4-O5 74°; C2-C4-N6-C7 173°; C4-N6-C7-C8 76°; N6-C7-C8-O9 122°; hydrogen bond O10-H···O5 1.74 Å, 0.00
- 2: C1-C2-N3-H15 -156°; C1-C2-C4-O5 74°; C2-C4-N6-C7 -179°; C4-N6-C7-C8 -74°; N6-C7-C8-O9 -123°; hydrogen bond O10-H···O5 1.74 Å, 0.03
- 3: C1-C2-N3-H15 -43°; C1-C2-C4-O5 80°; C2-C4-N6-C7 -170°; C4-N6-C7-C8 88°; N6-C7-C8-O9 2°; hydrogen bond N6-H···N3 2.14 Å, 0.82
- 4: C1-C2-N3-H15 -77°; C1-C2-C4-O5 40°; C2-C4-N6-C7 -177°; C4-N6-C7-C8 -178°; N6-C7-C8-O9 0°, 1.17
- 5: C1-C2-N3-H15 41°; C1-C2-C4-O5 41°; C2-C4-N6-C7 -168°; C4-N6-C7-C8 77°; N6-C7-C8-O9 7°, 1.45

## C[C@@H](N)C(=O)NCCO

- 1: C1-C2-N3-H14 -157°; C1-C2-C4-O5 74°; C2-C4-N6-C7 -180°; C4-N6-C7-C8 -64°; N6-C7-C8-O9 84°; hydrogen bond N6-H···N3 2.14 Å; hydrogen bond O9-H···O5 1.84 Å, 0.00
- 2: C1-C2-N3-H14 -40°; C1-C2-C4-O5 74°; C2-C4-N6-C7 172°; C4-N6-C7-C8 67°; N6-C7-C8-O9 -83°; hydrogen bond N6-H···N3 2.14 Å; hydrogen bond O9-H···O5 1.84 Å, 0.00
- 3: C1-C2-N3-H14 36°; C1-C2-C4-O5 42°; C2-C4-N6-C7 178°; C4-N6-C7-C8 65°; N6-C7-C8-O9 -84°; hydrogen bond N6-H···N3 2.12 Å; hydrogen bond O9-H···O5 1.85 Å, 0.46
- 4: C1-C2-N3-H14 -158°; C1-C2-C4-O5 75°; C2-C4-N6-C7 178°; C4-N6-C7-C8 -82°; N6-C7-C8-O9 -61°, 1.84
- 5: C1-C2-N3-H14 -157°; C1-C2-C4-O5 73°; C2-C4-N6-C7 172°; C4-N6-C7-C8 84°; N6-C7-C8-O9 62°, 2.02

## C[C@@H](N)C(=O)NCCc1ccccc1

- 1: C1-C2-N3-H19 -46°; C1-C2-C4-O5 80°; C2-C4-N6-C7 -171°; C4-N6-C7-C8 65°; N6-C7-C8-C9 51°; hydrogen bond N6-H···N3 2.14 Å, 0.00
- 2: C1-C2-N3-H19 -42°; C1-C2-C4-O5 74°; C2-C4-N6-C7 174°; C4-N6-C7-C8 -72°; N6-C7-C8-C9 -54°, 0.22
- 3: C1-C2-N3-H19 -159°; C1-C2-C4-O5 77°; C2-C4-N6-C7 178°; C4-N6-C7-C8 81°; N6-C7-C8-C9 -176°, 1.08
- 4: C1-C2-N3-H19 -76°; C1-C2-C4-O5 39°; C2-C4-N6-C7 -177°; C4-N6-C7-C8 -134°; N6-C7-C8-C9 -61°, 1.58